Conformers (computed, gas phase, atoms numbered as in the SMILES, hydrogens last, from a machine-learned potential, ±0.1 kcal/mol)

**CC(=O)N1CC[C@@H]2OCC[C@@H]21**

conformer	shape	relative energy (kcal/mol)
1	C1-C2-N4-C5 3°	0.00
2	C1-C2-N4-C5 -180°	1.28
3	C1-C2-N4-C5 18°	1.97
4	C1-C2-N4-C5 11°	2.86
5	C1-C2-N4-C5 -176°	3.70

**CC(=O)N1CCC[C@@H](CNc2ccc(C=O)c3nccnc23)C1**

conformer	shape	relative energy (kcal/mol)
1	C1-C2-N4-C5 -17°; C7-C8-C9-N10 62°; C8-C9-N10-C11 -96°; C9-N10-C11-C12 -1°; C13-C14-C15-O16 0°	0.00
2	C1-C2-N4-C5 -18°; C7-C8-C9-N10 45°; C8-C9-N10-C11 90°; C9-N10-C11-C12 9°; C13-C14-C15-O16 -1°	1.18
3	C1-C2-N4-C5 -20°; C7-C8-C9-N10 -174°; C8-C9-N10-C11 -179°; C9-N10-C11-C12 6°; C13-C14-C15-O16 -179°	3.67
4	C1-C2-N4-C5 -179°; C7-C8-C9-N10 -172°; C8-C9-N10-C11 77°; C9-N10-C11-C12 4°; C13-C14-C15-O16 1°	3.98
5	C1-C2-N4-C5 -3°; C7-C8-C9-N10 64°; C8-C9-N10-C11 -179°; C9-N10-C11-C12 1°; C13-C14-C15-O16 0°	5.20

**CC(=O)N1CCC[C@@](CO)(Sc2cccnc2)[C@@H]1C**

conformer	shape	relative energy (kcal/mol)
1	C1-C2-N4-C5 -179°; C7-C8-C9-O10 -177°; C8-C9-O10-H31 -52°; C7-C8-S11-C12 -52°; C8-S11-C12-C13 96°	0.00
2	C1-C2-N4-C5 -179°; C7-C8-C9-O10 -178°; C8-C9-O10-H31 -47°; C7-C8-S11-C12 -58°; C8-S11-C12-C13 -89°	0.04
3	C1-C2-N4-C5 170°; C7-C8-C9-O10 64°; C8-C9-O10-H31 38°; C7-C8-S11-C12 176°; C8-S11-C12-C13 75°	1.77
4	C1-C2-N4-C5 0°; C7-C8-C9-O10 -49°; C8-C9-O10-H31 179°; C7-C8-S11-C12 -166°; C8-S11-C12-C13 -85°	1.83
5	C1-C2-N4-C5 -1°; C7-C8-C9-O10 60°; C8-C9-O10-H31 -171°; C7-C8-S11-C12 -163°; C8-S11-C12-C13 96°	3.09

**CC(=O)N1CCC[C@@](CO)(Sc2cccnc2)[C@H]1C**

conformer	shape	relative energy (kcal/mol)
1	C1-C2-N4-C5 -16°; C7-C8-C9-O10 -173°; C8-C9-O10-H31 78°; C7-C8-S11-C12 -168°; C8-S11-C12-C13 -79°; hydrogen bond O10-H···O3 1.88 Å	0.00
2	C1-C2-N4-C5 16°; C7-C8-C9-O10 174°; C8-C9-O10-H31 -38°; C7-C8-S11-C12 -58°; C8-S11-C12-C13 -84°	1.46
3	C1-C2-N4-C5 -5°; C7-C8-C9-O10 37°; C8-C9-O10-H31 157°; C7-C8-S11-C12 -74°; C8-S11-C12-C13 86°	3.57
4	C1-C2-N4-C5 -173°; C7-C8-C9-O10 -66°; C8-C9-O10-H31 -37°; C7-C8-S11-C12 34°; C8-S11-C12-C13 -75°	6.09
5	C1-C2-N4-C5 -4°; C7-C8-C9-O10 -179°; C8-C9-O10-H31 171°; C7-C8-S11-C12 -65°; C8-S11-C12-C13 91°	6.28

**CC(=O)N1CCC[C@@H](NCc2cccc(/C=N/O)c2)C1**

conformer	shape	relative energy (kcal/mol)
1	C1-C2-N4-C5 175°; C7-C8-N9-C10 -150°; C8-N9-C10-C11 -76°; N9-C10-C11-C12 129°; C14-C15-C16-N17 -1°	0.00
2	C1-C2-N4-C5 172°; C7-C8-N9-C10 177°; C8-N9-C10-C11 61°; N9-C10-C11-C12 50°; C14-C15-C16-N17 -1°	0.75
3	C1-C2-N4-C5 173°; C7-C8-N9-C10 178°; C8-N9-C10-C11 62°; N9-C10-C11-C12 48°; C14-C15-C16-N17 0°	0.75
4	C1-C2-N4-C5 -17°; C7-C8-N9-C10 -161°; C8-N9-C10-C11 -84°; N9-C10-C11-C12 -46°; C14-C15-C16-N17 -174°	1.59
5	C1-C2-N4-C5 -13°; C7-C8-N9-C10 52°; C8-N9-C10-C11 177°; N9-C10-C11-C12 137°; C14-C15-C16-N17 1°	3.84

**CC(=O)N1CCCC[C@@]1(C)/C=N/c1cccc(C(C)(C)C)c1**

conformer	shape	relative energy (kcal/mol)
1	C1-C2-N4-C5 -22°; C8-C9-C11-N12 -90°; C11-N12-C13-C14 -135°; C16-C17-C18-C19 -117°	0.00
2	C1-C2-N4-C5 -21°; C8-C9-C11-N12 -89°; C11-N12-C13-C14 -136°; C16-C17-C18-C19 -178°	0.22
3	C1-C2-N4-C5 -21°; C8-C9-C11-N12 -89°; C11-N12-C13-C14 46°; C16-C17-C18-C19 60°	0.51
4	C1-C2-N4-C5 -23°; C8-C9-C11-N12 50°; C11-N12-C13-C14 139°; C16-C17-C18-C19 0°	1.06
5	C1-C2-N4-C5 -22°; C8-C9-C11-N12 47°; C11-N12-C13-C14 -47°; C16-C17-C18-C19 179°	1.65